Electron affinities of radicals, computed (gas phase, 298.15 K, ±1.9 kJ/mol):

radical: anion | electron affinity (kJ/mol)
[NH]c1cc(=O)cco1: [NH-]c1cc(=O)cco1 | 256